Heats of reaction, computed (gas phase, 298.15 K, machine-learned potential, ±3 kJ/mol)

{"reaction": "CC(C)(C)C1CC(C=NO)OC1=O + O (water) → CC(C)(C)C1CC(C=O)OC1=O + NO (hydroxylamine)", "type": "reverse of the oxime formation", "heat_of_reaction_kj_per_mol": 59, "delta_g_kj_per_mol": 51}
{"reaction": "CC(C)(C)C1CC(C(=O)O)OC1=O + O (water) → CC(C)(C)C1CC(C=O)OC1=O + OO (hydrogen peroxide)", "type": "reverse of the oxidation of the C(=O)-H group with hydrogen peroxide", "heat_of_reaction_kj_per_mol": 366, "delta_g_kj_per_mol": 358}
{"reaction": "CC(C)(C)C1CC(C(N)Cl)C(=O)O1 + Cl (hydrogen chloride) → CC(C)(C)C1CC(CN)C(=O)O1 + ClCl (chlorine)", "type": "reverse of the chlorination of a saturated carbon", "heat_of_reaction_kj_per_mol": 145, "delta_g_kj_per_mol": 140}
{"reaction": "CC1CC(C(C)(C)C)OC1=O + CN (methylamine) → CC(C)(C)C1CC(CN)C(=O)O1 + C (methane)", "type": "reverse of the exchange of groups with methane", "heat_of_reaction_kj_per_mol": -26, "delta_g_kj_per_mol": -16}
{"reaction": "C=C1CC(C(C)(C)C)OC1=O + O (water) → CC(C)(C)C1CC(CO)C(=O)O1", "type": "reverse of the loss of water", "heat_of_reaction_kj_per_mol": -42, "delta_g_kj_per_mol": 6}
{"reaction": "CC(C)(CCl)C1CC(CO)C(=O)O1 + Cl (hydrogen chloride) → CC(C)(C)C1CC(CO)C(=O)O1 + ClCl (chlorine)", "type": "reverse of the chlorination of a saturated carbon", "heat_of_reaction_kj_per_mol": 118, "delta_g_kj_per_mol": 114}
{"reaction": "CC(C)C (isobutane) + CC1CC(Cc2ccccc2)OC1=O → CC(C)(C)C1CC(Cc2ccccc2)OC1=O + C (methane)", "type": "reverse of the exchange of groups with methane", "heat_of_reaction_kj_per_mol": -19, "delta_g_kj_per_mol": -8}
{"reaction": "CC(C)(C)C1CC(Cc2cccc([N+](=O)[O-])c2)OC1=O + O (water) → CC(C)(C)C1CC(Cc2ccccc2)OC1=O + O[N+](=O)[O-] (nitric acid)", "type": "reverse of the nitration of the aromatic ring with nitric acid", "heat_of_reaction_kj_per_mol": 128, "delta_g_kj_per_mol": 120}
{"reaction": "CC(C)(C)C1CC(O)OC1=O + Cl (hydrogen chloride) → CC(C)(C)C1CC(Cl)OC1=O + O (water)", "type": "reverse of the exchange of chlorine for hydroxyl", "heat_of_reaction_kj_per_mol": 7, "delta_g_kj_per_mol": 4}
{"reaction": "CC(C)(C)C1C=COC1=O + Cl (hydrogen chloride) → CC(C)(C)C1CC(Cl)OC1=O", "type": "reverse of the loss of hydrogen chloride", "heat_of_reaction_kj_per_mol": -64, "delta_g_kj_per_mol": -18}
{"reaction": "CC (ethane) + CC(C)C1CC(F)OC1=O → CC(C)(C)C1CC(F)OC1=O + C (methane)", "type": "reverse of the exchange of groups with methane", "heat_of_reaction_kj_per_mol": -19, "delta_g_kj_per_mol": -12}
{"reaction": "CC(C)(CCl)C1CC(F)OC1=O + Cl (hydrogen chloride) → CC(C)(C)C1CC(F)OC1=O + ClCl (chlorine)", "type": "reverse of the chlorination of a saturated carbon", "heat_of_reaction_kj_per_mol": 120, "delta_g_kj_per_mol": 117}
{"reaction": "CC(C)(C)C1C(=O)OC(N)C1Cl + Cl (hydrogen chloride) → CC(C)(C)C1CC(N)OC1=O + ClCl (chlorine)", "type": "reverse of the chlorination of a saturated carbon", "heat_of_reaction_kj_per_mol": 113, "delta_g_kj_per_mol": 110}
{"reaction": "CC(C)C (isobutane) + CC1CC(N)OC1=O → CC(C)(C)C1CC(N)OC1=O + C (methane)", "type": "reverse of the exchange of groups with methane", "heat_of_reaction_kj_per_mol": -17, "delta_g_kj_per_mol": -7}
{"reaction": "CC(C)C (isobutane) + CC1CC(O)OC1=O → CC(C)(C)C1CC(O)OC1=O + C (methane)", "type": "reverse of the exchange of groups with methane", "heat_of_reaction_kj_per_mol": -17, "delta_g_kj_per_mol": -8}
{"reaction": "CC(C)(C)C1C=COC1=O + O (water) → CC(C)(C)C1CC(O)OC1=O", "type": "reverse of the loss of water", "heat_of_reaction_kj_per_mol": -71, "delta_g_kj_per_mol": -23}
{"reaction": "CC(C)(C)C1CC(Cl)(S(C)(=O)=O)OC1=O + Cl (hydrogen chloride) → CC(C)(C)C1CC(S(C)(=O)=O)OC1=O + ClCl (chlorine)", "type": "reverse of the chlorination of a saturated carbon", "heat_of_reaction_kj_per_mol": 116, "delta_g_kj_per_mol": 113}
{"reaction": "CC(C)C (isobutane) + CC1CC(S(C)(=O)=O)OC1=O → CC(C)(C)C1CC(S(C)(=O)=O)OC1=O + C (methane)", "type": "reverse of the exchange of groups with methane", "heat_of_reaction_kj_per_mol": -18, "delta_g_kj_per_mol": -8}
{"reaction": "CC(C)(C)C1CC(S)(Cl)C(=O)O1 + Cl (hydrogen chloride) → CC(C)(C)C1CC(S)C(=O)O1 + ClCl (chlorine)", "type": "reverse of the chlorination of a saturated carbon", "heat_of_reaction_kj_per_mol": 114, "delta_g_kj_per_mol": 111}
{"reaction": "CC(C)(CCl)C1CC(S)C(=O)O1 + Cl (hydrogen chloride) → CC(C)(C)C1CC(S)C(=O)O1 + ClCl (chlorine)", "type": "reverse of the chlorination of a saturated carbon", "heat_of_reaction_kj_per_mol": 118, "delta_g_kj_per_mol": 115}
{"reaction": "CC(C)C (isobutane) + CC1CCC(=O)O1 → CC(C)(C)C1CCC(=O)O1 + C (methane)", "type": "reverse of the exchange of groups with methane", "heat_of_reaction_kj_per_mol": -19, "delta_g_kj_per_mol": -11}
{"reaction": "CC(C)(C)C1OC(=O)CC1Cl + Cl (hydrogen chloride) → CC(C)(C)C1CCC(=O)O1 + ClCl (chlorine)", "type": "reverse of the chlorination of a saturated carbon", "heat_of_reaction_kj_per_mol": 117, "delta_g_kj_per_mol": 114}
{"reaction": "CC(C)C1CC(Cl)OC1=O + Br (hydrogen bromide) → CC(C)C1CC(Br)OC1=O + Cl (hydrogen chloride)", "type": "reverse of the exchange of bromine for chlorine", "heat_of_reaction_kj_per_mol": -5, "delta_g_kj_per_mol": -5}
{"reaction": "CC1CC(Br)OC1=O + CCC (propane) → CC(C)C1CC(Br)OC1=O + C (methane)", "type": "reverse of the exchange of groups with methane", "heat_of_reaction_kj_per_mol": -18, "delta_g_kj_per_mol": -10}